Bonds broken and formed, computed (isolated molecules, 298.15 K, bond dissociation enthalpies in kcal/mol, machine-learned potential, ±0.6 kcal/mol)

NCc1ccc2nc(S)[nH]c2c1 + Cl → NC(Cl)c1ccc2nc(S)[nH]c2c1 + [H][H]; broken C-H in NCc1ccc2nc(S)[nH]c2c1 80.5, Cl-H in Cl 103.0; formed C-Cl in NC(Cl)c1ccc2nc(S)[nH]c2c1 69.4, H-H in [H][H] 104.1; ΔH 183.5 - 173.5 = 10.0 kcal/mol

CC(C)(C)c1cccc(N)n1 + ClCl → CC(C)(C)c1cccc(Cl)n1 + NCl; broken C-N in CC(C)(C)c1cccc(N)n1 104.2, Cl-Cl in ClCl 57.8; formed C-Cl in CC(C)(C)c1cccc(Cl)n1 92.7, N-Cl in NCl 61.3; ΔH 162.0 - 154.0 = 8.0 kcal/mol

NNCSc1c[nH]c(N=Cc2ccon2)n1 + [H][H] → C=Nc1nc(SCNN)c[nH]1 + c1cnoc1; broken C-C in NNCSc1c[nH]c(N=Cc2ccon2)n1 115.4, H-H in [H][H] 104.1; formed C-H in C=Nc1nc(SCNN)c[nH]1 101.9, C-H in c1cnoc1 117.2; ΔH 219.5 - 219.1 = 0.4 kcal/mol

CC(O)CN[N+](=O)[O-] + [H][H] → CC(O)CN + O=[NH+][O-]; broken N-N in CC(O)CN[N+](=O)[O-] 50.3, H-H in [H][H] 104.1; formed N-H in CC(O)CN 100.3, N-H in O=[NH+][O-] 70.4; ΔH 154.4 - 170.7 = -16.3 kcal/mol

O=NC(Cc1ccco1)c1ccc(F)cc1 + OO → O=NC(O)Cc1ccco1 + Oc1ccc(F)cc1; broken C-C in O=NC(Cc1ccco1)c1ccc(F)cc1 73.5, O-O in OO 50.1; formed C-O in O=NC(O)Cc1ccco1 69.5, C-O in Oc1ccc(F)cc1 111.1; ΔH 123.6 - 180.6 = -57.0 kcal/mol